Calculated dissociation curves of CSSCS and O=c1cccc[nH]1, S···H (gas phase, molecules kept rigid in the shapes that they have in contact, zero with the same shapes far apart, from a machine-learned potential, ±0.004 eV)

distance (Å): energy (eV)
2.02: -0.266
2.22: -0.434
2.42: -0.472
2.62: -0.448
2.82: -0.399
3.12: -0.316
3.42: -0.243
3.92: -0.156
4.42: -0.102
5.42: -0.050
6.42: -0.027
8.42: -0.012